## Calculated conformers (isolated molecules, atoms numbered as in the SMILES, hydrogens last, machine-learned potential, ±0.4 kJ/mol)

### CSC[C@@](O)(C#N)OC(C)=O

conformer: shape | energy above the lowest (kJ/mol)
- 1: C1-S2-C3-C4 96°; S2-C3-C4-O5 -178°; C3-C4-O5-H17 180°; C3-C4-O8-C9 176°; C4-O8-C9-C10 177°; hydrogen bond O5-H···O11 2.02 Å | 0.00
- 2: C1-S2-C3-C4 82°; S2-C3-C4-O5 -66°; C3-C4-O5-H17 -180°; C3-C4-O8-C9 175°; C4-O8-C9-C10 176°; hydrogen bond O5-H···O11 2.00 Å | 1.25
- 3: C1-S2-C3-C4 -87°; S2-C3-C4-O5 -179°; C3-C4-O5-H17 178°; C3-C4-O8-C9 175°; C4-O8-C9-C10 176°; hydrogen bond O5-H···O11 2.03 Å | 2.61
- 4: C1-S2-C3-C4 92°; S2-C3-C4-O5 62°; C3-C4-O5-H17 178°; C3-C4-O8-C9 176°; C4-O8-C9-C10 179°; hydrogen bond O5-H···O11 2.01 Å | 5.35

### CSC[C@@](O)(C#N)[Si](C)(C)C

- 1: C1-S2-C3-C4 -86°; S2-C3-C4-O5 -51°; C3-C4-O5-H17 47°; C3-C4-Si8-C9 -62° | 0.00
- 2: C1-S2-C3-C4 102°; S2-C3-C4-O5 -49°; C3-C4-O5-H17 55°; C3-C4-Si8-C9 63° | 7.14
- 3: C1-S2-C3-C4 87°; S2-C3-C4-O5 177°; C3-C4-O5-H17 -176°; C3-C4-Si8-C9 -87° | 14.65
- 4: C1-S2-C3-C4 -102°; S2-C3-C4-O5 50°; C3-C4-O5-H17 -56°; C3-C4-Si8-C9 -52° | 18.72

### CSC[C@@](O)(C#N)c1ccc(C(F)(F)F)cc1

- 1: C1-S2-C3-C4 -87°; S2-C3-C4-O5 -49°; C3-C4-O5-H23 45°; C3-C4-C8-C9 98°; C10-C11-C12-F13 34° | 0.00
- 2: C1-S2-C3-C4 85°; S2-C3-C4-O5 53°; C3-C4-O5-H23 -41°; C3-C4-C8-C9 116°; C10-C11-C12-F13 153° | 6.70
- 3: C1-S2-C3-C4 104°; S2-C3-C4-O5 -51°; C3-C4-O5-H23 53°; C3-C4-C8-C9 97°; C10-C11-C12-F13 21° | 7.72
- 4: C1-S2-C3-C4 96°; S2-C3-C4-O5 -177°; C3-C4-O5-H23 -175°; C3-C4-C8-C9 75°; C10-C11-C12-F13 151° | 9.38
- 5: C1-S2-C3-C4 94°; S2-C3-C4-O5 66°; C3-C4-O5-H23 180°; C3-C4-C8-C9 92°; C10-C11-C12-F13 146° | 11.01

### CSC[C@@](O)(C#N)c1ccc(Cl)cc1

- 1: C1-S2-C3-C4 -87°; S2-C3-C4-O5 -49°; C3-C4-O5-H20 45°; C3-C4-C8-C9 95° | 0.00
- 2: C1-S2-C3-C4 86°; S2-C3-C4-O5 54°; C3-C4-O5-H20 -43°; C3-C4-C8-C9 114° | 6.51
- 3: C1-S2-C3-C4 103°; S2-C3-C4-O5 -51°; C3-C4-O5-H20 53°; C3-C4-C8-C9 95° | 7.79
- 4: C1-S2-C3-C4 97°; S2-C3-C4-O5 -177°; C3-C4-O5-H20 -173°; C3-C4-C8-C9 75° | 8.95
- 5: C1-S2-C3-C4 83°; S2-C3-C4-O5 -63°; C3-C4-O5-H20 -179°; C3-C4-C8-C9 79° | 12.46

### CSC[C@@H](O)C#N

- 1: C1-S2-C3-C4 -88°; S2-C3-C4-O5 -53°; C3-C4-O5-H14 50° | 0.00
- 2: C1-S2-C3-C4 74°; S2-C3-C4-O5 56°; C3-C4-O5-H14 -45° | 4.99
- 3: C1-S2-C3-C4 100°; S2-C3-C4-O5 -52°; C3-C4-O5-H14 57° | 7.36
- 4: C1-S2-C3-C4 92°; S2-C3-C4-O5 172°; C3-C4-O5-H14 70° | 9.28
- 5: C1-S2-C3-C4 -101°; S2-C3-C4-O5 54°; C3-C4-O5-H14 -60° | 9.59

### C[Si](C)(C)[C@@](O)(C#N)CC(=O)O

- 1: C1-Si2-C5-O6 62°; Si2-C5-O6-H22 -179°; Si2-C5-C9-C10 176°; C5-C9-C10-O11 -17°; C9-C10-O12-H25 178°; hydrogen bond O6-H···O11 2.01 Å | 0.00
- 2: C1-Si2-C5-O6 64°; Si2-C5-O6-H22 -179°; Si2-C5-C9-C10 -172°; C5-C9-C10-O11 143°; C9-C10-O12-H25 178° | 9.19
- 3: C1-Si2-C5-O6 -179°; Si2-C5-O6-H22 -81°; Si2-C5-C9-C10 69°; C5-C9-C10-O11 32°; C9-C10-O12-H25 -176°; hydrogen bond O6-H···O11 1.95 Å | 11.45
- 4: C1-Si2-C5-O6 -147°; Si2-C5-O6-H22 50°; Si2-C5-C9-C10 -61°; C5-C9-C10-O11 23°; C9-C10-O12-H25 -178° | 18.55